Electron affinities of radicals (calculated, isolated molecules, 298.15 K, ±0.02 eV):

| radical | anion | electron affinity (eV) |
| --- | --- | --- |
| [CH2]C(=O)N1CCC(C=C)C1 | C=CC1CCN(C([CH2-])=O)C1 | 1.553 |
| C=CC1CCN(C([NH])=O)C1 | C=CC1CCN(C([NH-])=O)C1 | 2.559 |
| C=CC1CCN(C[NH])C1 | C=CC1CCN(C[NH-])C1 | 1.118 |
| [CH2]S(=O)(=O)N1CCC(C=C)C1 | C=CC1CCN(S([CH2-])(=O)=O)C1 | 2.237 |